## Calculated conformers (isolated molecules, atoms numbered as in the SMILES, hydrogens last, ±0.004 eV)

### CO[C@H](OC(F)(F)F)[Si](C)(C)[C@H]1CS[C@H]2N[C@@H](C)O[C@H]2C1

conformer,shape,energy above the lowest (eV)
1,C1-O2-C3-O4 -71°; O2-C3-O4-C5 122°; C3-O4-C5-F6 178°; O2-C3-Si9-C10 -66°; C3-Si9-C12-C13 155°,0.000
2,C1-O2-C3-O4 -75°; O2-C3-O4-C5 125°; C3-O4-C5-F6 58°; O2-C3-Si9-C10 162°; C3-Si9-C12-C13 -87°,0.016
3,C1-O2-C3-O4 -71°; O2-C3-O4-C5 122°; C3-O4-C5-F6 179°; O2-C3-Si9-C10 -179°; C3-Si9-C12-C13 87°,0.055
4,C1-O2-C3-O4 -71°; O2-C3-O4-C5 123°; C3-O4-C5-F6 178°; O2-C3-Si9-C10 51°; C3-Si9-C12-C13 53°,0.115
5,C1-O2-C3-O4 -71°; O2-C3-O4-C5 120°; C3-O4-C5-F6 -61°; O2-C3-Si9-C10 -66°; C3-Si9-C12-C13 154°,0.119

### CO[C@H](OC(F)(F)F)[Si](C)(C)[C@H]1CS[C@H]2N[C@@H](C)O[C@@H]2C1

conformer,shape,energy above the lowest (eV)
1,C1-O2-C3-O4 -72°; O2-C3-O4-C5 123°; C3-O4-C5-F6 -61°; O2-C3-Si9-C10 61°; C3-Si9-C12-C13 -175°,0.000
2,C1-O2-C3-O4 -70°; O2-C3-O4-C5 122°; C3-O4-C5-F6 59°; O2-C3-Si9-C10 55°; C3-Si9-C12-C13 69°,0.005
3,C1-O2-C3-O4 -71°; O2-C3-O4-C5 122°; C3-O4-C5-F6 60°; O2-C3-Si9-C10 -176°; C3-Si9-C12-C13 -47°,0.010
4,C1-O2-C3-O4 -71°; O2-C3-O4-C5 122°; C3-O4-C5-F6 59°; O2-C3-Si9-C10 61°; C3-Si9-C12-C13 66°,0.016
5,C1-O2-C3-O4 -98°; O2-C3-O4-C5 80°; C3-O4-C5-F6 -81°; O2-C3-Si9-C10 169°; C3-Si9-C12-C13 -56°; Si9 on C12 axial; N16 on C15 equatorial; O19 on C20 equatorial,0.023

### COC(OC)[C@H]1CC[C@H]2CCC[C@H]21

conformer,shape,energy above the lowest (eV)
1,C1-O2-C3-O4 62°; O2-C3-O4-C5 63°; O2-C3-C6-C7 -172°,0.000
2,C1-O2-C3-O4 -65°; O2-C3-O4-C5 124°; O2-C3-C6-C7 -177°,0.073
3,C1-O2-C3-O4 -153°; O2-C3-O4-C5 68°; O2-C3-C6-C7 76°,0.131
4,C1-O2-C3-O4 165°; O2-C3-O4-C5 -65°; O2-C3-C6-C7 -169°,0.134

### COC(OC)[C@H]1CC[C@H]2CCC[C@@H]21

conformer,shape,energy above the lowest (eV)
1,C1-O2-C3-O4 60°; O2-C3-O4-C5 63°; O2-C3-C6-C7 -170°,0.000
2,C1-O2-C3-O4 -63°; O2-C3-O4-C5 -63°; O2-C3-C6-C7 53°,0.005
3,C1-O2-C3-O4 64°; O2-C3-O4-C5 64°; O2-C3-C6-C7 83°,0.069
4,C1-O2-C3-O4 -122°; O2-C3-O4-C5 63°; O2-C3-C6-C7 -178°,0.082
5,C1-O2-C3-O4 -66°; O2-C3-O4-C5 158°; O2-C3-C6-C7 -63°,0.085

### COC(OC)[C@H]1CC[C@@H]2CCC[C@H]21

conformer,shape,energy above the lowest (eV)
1,C1-O2-C3-O4 -65°; O2-C3-O4-C5 -64°; O2-C3-C6-C7 171°,0.000
2,C1-O2-C3-O4 63°; O2-C3-O4-C5 63°; O2-C3-C6-C7 81°,0.061
3,C1-O2-C3-O4 153°; O2-C3-O4-C5 -66°; O2-C3-C6-C7 176°,0.086
4,C1-O2-C3-O4 -64°; O2-C3-O4-C5 113°; O2-C3-C6-C7 175°,0.106
5,C1-O2-C3-O4 106°; O2-C3-O4-C5 -61°; O2-C3-C6-C7 -51°,0.124

### COC(OC)[C@H]1CC[C@@H]2CCC[C@@H]21

conformer,shape,energy above the lowest (eV)
1,C1-O2-C3-O4 -63°; O2-C3-O4-C5 -62°; O2-C3-C6-C7 177°,0.000
2,C1-O2-C3-O4 52°; O2-C3-O4-C5 65°; O2-C3-C6-C7 -176°,0.034
3,C1-O2-C3-O4 -117°; O2-C3-O4-C5 64°; O2-C3-C6-C7 179°,0.083
4,C1-O2-C3-O4 -66°; O2-C3-O4-C5 156°; O2-C3-C6-C7 -62°,0.091
5,C1-O2-C3-O4 -113°; O2-C3-O4-C5 63°; O2-C3-C6-C7 -180°,0.131